# Geometry (computed, isolated molecules, Å, at the energy minimum)

## COc1ccc(CN(C=O)CC(F)F)cc1, C11H13F2NO2

Rotational constants (GHz): 0.933, 0.245, 0.217

29
COc1ccc(CN(C=O)CC(F)F)cc1 C11H13F2NO2
O 1.0264 -1.1130 3.7602
C 1.6137 -0.1343 4.5965
F -0.6239 2.6077 -2.7404
C 0.6868 -0.4247 -0.3218
H -1.3691 1.1773 -0.7176
C 1.2936 0.5292 0.4795
C 0.5267 -0.2037 -1.8021
O -2.5214 -1.0512 -3.5081
H -2.2091 1.7650 -3.6033
H 1.0583 0.8038 4.5526
C -1.7502 0.8381 -1.6798
C 1.4347 0.3420 1.8560
H 1.0041 -1.0075 -2.3641
H 1.0107 0.7303 -2.0896
C -1.8494 2.0219 -2.6095
H 1.9100 1.1075 2.4489
H -0.6373 -1.8142 -3.4229
C 0.2058 -1.5926 0.2800
H -2.7458 0.4180 -1.5532
H 1.5691 -0.5357 5.6028
C 0.3348 -1.7953 1.6397
C -1.3756 -1.0652 -3.1021
H 1.6652 1.4428 0.0327
F -2.6777 2.9475 -2.0661
H 2.6541 0.0463 4.3218
C 0.9515 -0.8247 2.4367
H -0.2834 -2.3453 -0.3256
H -0.0338 -2.6939 2.1127
N -0.8688 -0.1760 -2.2136

## C[C@H](C[Si](C)(C)C)OC(=O)CC(F)F, C9H18F2O2Si

Rotational constants (GHz): 0.800, 0.367, 0.290

32
C[C@H](C[Si](C)(C)C)OC(=O)CC(F)F C9H18F2O2Si
Si -0.1697 1.8669 0.2701
O 0.7507 -1.0916 0.0107
C 2.6129 -0.8388 -1.5031
H 0.0249 -3.8996 0.8125
F -2.4174 -3.9587 1.6278
C -0.4847 -2.9372 0.7893
H -1.4324 1.7383 -1.8664
H 0.1814 4.1280 -0.6928
H 3.0480 -0.2079 -2.2771
H -0.7050 0.1811 2.0063
C 1.4232 1.1420 -0.4429
H 2.4651 -1.8359 -1.9138
H 2.2025 1.1380 0.3257
H 3.3113 -0.8919 -0.6685
H 1.7745 1.8128 -1.2329
H -1.3260 1.7703 2.4512
C 0.0418 -2.1489 -0.3850
C -0.4798 1.2469 2.0032
F -2.6249 -1.9961 0.6868
C 1.2998 -0.2449 -1.0415
H -0.8437 4.2066 0.7390
H -2.2143 -3.6531 -0.3321
H 0.8985 4.0138 0.9134
H 0.5809 -0.2490 -1.8601
C -1.9601 -3.1820 0.6139
H 0.3889 1.4108 2.6427
C -1.6014 1.4098 -0.8394
H -1.7737 0.3324 -0.8542
H -2.5205 1.8818 -0.4887
C 0.0362 3.7246 0.3104
O -0.1730 -2.4514 -1.5324
H -0.3140 -2.4171 1.7281